Electron affinities of radicals, computed (gas phase, 298.15 K, ±2 kJ/mol)

| radical | anion | electron affinity (kJ/mol) |
| --- | --- | --- |
| CSCOC[O] | CSCOC[O-] | 246 |
| CP(C)(=O)CCCC[NH] | CP(C)(=O)CCCC[NH-] | 119 |
| [CH2]C(=O)C(O)(CO)OC | [CH2-]C(=O)C(O)(CO)OC | 253 |
| [C]#CCC1COC(=O)C1 | [C-]#CCC1COC(=O)C1 | 329 |
| C#CCC1[CH]C(=O)OC1 | C#CCC1[CH-]C(=O)OC1 | 196 |
| CN(C)C(=O)[CH]O | CN(C)C(=O)[CH-]O | 106 |
| CN(C)C(=O)C[O] | CN(C)C(=O)C[O-] | 227 |
| CC(=O)C[C](O)C(=O)O | CC(=O)C[C-](O)C(=O)O | 161 |
| CC(=O)CC(O)C([O])=O | CC(=O)CC(O)C(=O)[O-] | 401 |
| CCC[O] | CCC[O-] | 171 |